## Calculated proton affinities (isolated molecules, 298.15 K, ±1.8 kJ/mol)

### NC(=S)NCF

| ion formed | atom | proton affinity (kJ/mol) |
| --- | --- | --- |
| NC(=[SH+])NCF | S | 887 |

### NC(=S)NCO

| ion formed | atom | proton affinity (kJ/mol) |
| --- | --- | --- |
| NC(=[SH+])NCO | S | 894 |